**Computed heats of reaction (isolated molecules, 298.15 K, from a machine-learned potential, ±0.7 kcal/mol)**

reaction	ΔH (kcal/mol)	Gibbs energy of reaction (kcal/mol)	log10 K
NC(=O)c1ccc2ccc(C3CC3)cc2n1 + ClCl (chlorine) -> NC(=O)c1ccc2ccc(C3CC3Cl)cc2n1 + Cl (hydrogen chloride)	-27.4	-26.9	19.7
NC(=O)c1ccc2ccc(C3CC3)cc2n1 + O (water) -> N (ammonia) + O=C(O)c1ccc2ccc(C3CC3)cc2n1	3.2	3.6	-2.7
CC(C)(C)CC(C)(C)C=O + ClCl (chlorine) -> CC(C)(C=O)CC(C)(C)CCl + Cl (hydrogen chloride)	-29.3	-28.5	20.9
CC(C)(C)CC(C)(C)C=O + [H][H] (hydrogen) -> CC(C)(C)CC(C)(C)CO	-14.6	-5.4	4.0
O=c1ccoc([SiH3])c1 + O[N+](=O)[O-] (nitric acid) -> O=c1ccoc([SiH3])c1[N+](=O)[O-] + O (water)	-22.6	-20.6	15.1
O=c1ccoc([SiH3])c1 + ClCl (chlorine) -> O=c1ccoc([SiH3])c1Cl + Cl (hydrogen chloride)	-26.7	-25.9	19.0
CC(=O)Oc1csc([N+](=O)[O-])n1 + 3 [H][H] (hydrogen) -> CC(=O)Oc1csc(N)n1 + 2 O (water)	-119.5	-116.4	85.3
CC(=O)Oc1csc([N+](=O)[O-])n1 + C (methane) -> CC (ethane) + O=COc1csc([N+](=O)[O-])n1	10.9	10.6	-7.8
CSc1ccc(S)cn1 + ClCl (chlorine) -> CSc1ccc(S)c(Cl)n1 + Cl (hydrogen chloride)	-31.0	-30.2	22.1
CSc1ccc(S)cn1 + O[N+](=O)[O-] (nitric acid) -> CSc1ncc(S)cc1[N+](=O)[O-] + O (water)	-25.8	-23.7	17.4
NCC1=NCCO1 + ClCl (chlorine) -> NCC1=NC(Cl)CO1 + Cl (hydrogen chloride)	-31.0	-30.1	22.1
NCC1=NCCO1 + ClCl (chlorine) -> NC(Cl)C1=NCCO1 + Cl (hydrogen chloride)	-31.3	-30.3	22.2